Deprotonation enthalpies (computed, isolated molecules, 298.15 K, ±2 kJ/mol)

**C=CC=C(CCl)C(=O)C1CCC1**

ion formed	atom	deprotonation enthalpy (kJ/mol)
C=CC=C(CCl)C(=O)[C-]1CCC1	C	1500.1

**CS(=O)(=O)c1cccc(C(=O)OCF)c1**

ion formed	atom	deprotonation enthalpy (kJ/mol)
[CH2-]S(=O)(=O)c1cccc(C(=O)OCF)c1	C	1495.6

**CC(=O)Nc1ccc2nc(C3CC3)[nH]c2c1**

ion formed	atom	deprotonation enthalpy (kJ/mol)
CC(=O)Nc1ccc2nc(C3CC3)[n-]c2c1	N	1402.1
CC(=O)[N-]c1ccc2nc(C3CC3)[nH]c2c1	N	1458.8
[CH2-]C(=O)Nc1ccc2nc(C3CC3)[nH]c2c1	C	1539.2

**OB(O)C1CCC(SCC(F)F)CS1**

ion formed	atom	deprotonation enthalpy (kJ/mol)
[O-]B(O)C1CCC(SCC(F)F)CS1	O	1459.4